Geometry (calculated, gas phase, Å, at the energy minimum)

24
C10H14
C -1.450 -0.145 0.748
C 3.208 -0.544 -1.643
H 3.422 2.921 -1.742
H 4.620 1.656 -2.363
H -1.242 -1.202 0.640
H -4.504 -2.427 1.296
C 1.602 1.244 -0.810
H 1.392 2.303 -0.695
C -3.642 -0.556 1.862
C 0.697 0.355 -0.352
H 2.455 -1.052 -2.247
H -0.736 1.801 0.387
C 3.680 1.880 -1.879
C -3.639 -2.050 1.844
H -4.512 -0.091 2.310
C -2.686 0.259 1.383
H 3.256 -1.059 -0.683
C 2.859 0.904 -1.459
H -3.710 -2.445 2.858
H -2.842 1.329 1.471
C -0.540 0.738 0.284
H -2.745 -2.463 1.384
H 4.171 -0.647 -2.137
H 0.885 -0.708 -0.456

Structure: C=C(C)/C=C/C=C/C=C\C

27
C9H10ClN5O2
H 0.058 -2.974 -3.695
C -0.482 0.084 2.107
C -1.037 1.971 0.685
H 2.334 -2.889 -4.803
C -1.929 -0.115 1.658
H -0.874 2.421 -0.292
H -1.980 -1.043 1.094
H -2.573 0.740 -0.231
O -1.189 1.675 3.658
N 2.804 -0.730 -2.435
C -2.293 1.091 0.759
H -1.062 2.752 1.438
H -2.583 -0.203 2.522
H 2.301 0.671 -0.432
N 0.315 0.149 -0.104
H -3.128 1.653 1.168
N 3.062 -1.492 -3.497
C 2.096 -2.282 -3.942
C 1.595 -0.799 -1.879
O 0.380 0.301 4.253
H 0.101 -0.824 2.213
C 0.842 -2.326 -3.327
N -0.425 0.743 3.452
N 0.574 -1.575 -2.277
Cl 1.561 1.898 1.598
C 0.106 1.013 1.021
C 1.424 0.091 -0.711

Structure: O=[N+]([O-])[C@H]1CCC[C@]1(Cl)/N=C/c1nccnn1

27
C9H10ClN5O2
H -2.379 -1.735 0.732
C 1.072 2.851 -3.049
C 1.342 0.588 -1.836
C -0.292 0.028 1.304
C -1.344 -2.037 0.599
C -0.060 -0.993 2.420
N 1.377 1.785 -3.779
H -1.297 -2.868 -0.101
N 1.536 0.621 -3.151
H 1.013 -1.092 2.571
C -0.551 -0.851 0.057
H 0.779 3.667 -1.058
C 1.500 -0.754 -1.205
Cl -1.500 -0.032 -1.233
C 0.970 2.787 -1.659
H 0.935 3.775 -3.592
C -0.678 -2.331 1.947
O -2.478 0.335 2.072
H -1.400 -2.713 2.663
H 0.106 -3.074 1.825
N 0.735 -1.350 -0.384
O -1.414 2.063 1.310
N -1.496 0.878 1.589
H -0.499 -0.638 3.348
H 0.509 0.735 1.131
H 2.408 -1.279 -1.489
N 1.105 1.633 -1.032

Structure: O=[N+]([O-])[C@H]1CCC[C@]1(Cl)/N=C\c1nccnn1